## Computed electron affinities of radicals (isolated molecules, 298.15 K, ±0.02 eV)

radical,anion,electron affinity (eV)
CC(C)(C)c1ccc(C[NH])cc1,CC(C)(C)c1ccc(C[NH-])cc1,1.020
CC(C)(C)c1ccc([CH]C#N)cc1,CC(C)(C)c1ccc([CH-]C#N)cc1,1.919